# Deprotonation enthalpies, calculated (isolated molecules, 298.15 K, ±0.4 kcal/mol)

## N#CC[SiH2]CCO

| ion formed | atom | deprotonation enthalpy (kcal/mol) |
| --- | --- | --- |
| N#C[CH-][SiH2]CCO | C | 352.2 |

## C=C=CCC(=O)OC

| ion formed | atom | deprotonation enthalpy (kcal/mol) |
| --- | --- | --- |
| C=C=C[CH-]C(=O)OC | C | 356.3 |